Tautomeric equilibria, computed (isolated molecules, 298.15 K, ±1.4 to 4 kJ/mol)

tautomer A                          tautomer B                               ΔH (A to B) (kJ/mol)  ΔG (A to B) (kJ/mol)  B at equilibrium (%)
CCc1nc2cc(OC(F)(F)F)c(C#N)cc2[nH]1  CCc1nc2cc(C#N)c(OC(F)(F)F)cc2[nH]1       1                     1                     36
CCc1nc2cc(OC(F)(F)F)c(C#N)cc2[nH]1  CC=C1Nc2cc(C#N)c(OC(F)(F)F)cc2N1         84                    79                    <1
CCc1nc[nH]n1                        CCc1nnc[nH]1                             24                    24                    <1
CCc1nc[nH]n1                        CCc1ncn[nH]1                             -1                    -1                    56
CCc1nc[nH]n1                        CC=C1N=CNN1                              142                   142                   <1
CCc1ncc(C(C)=O)nc1SCC(C)COC(F)(F)F  C=C(O)C1=CNC(=CC)C(SCC(C)COC(F)(F)F)=N1  118                   118                   <1
CCc1ncc(C(C)=O)nc1SCC(C)COC(F)(F)F  CC=C1N=CC(C(C)=O)N=C1SCC(C)COC(F)(F)F    100                   100                   <1
CCc1ncc(C(C)=O)nc1SCC(C)COC(F)(F)F  CC=c1ncc(=C(C)O)nc1SCC(C)COC(F)(F)F      72                    73                    <1
CCc1ncc(C(C)=O)nc1SCC(C)COC(F)(F)F  C=C(O)C1C=NC(=CC)C(SCC(C)COC(F)(F)F)=N1  156                   155                   <1
CCc1nccc2ccc(NCN)cc12               CC=C1NC=Cc2ccc(NCN)cc21                  64                    61                    <1